Calculated bond dissociation enthalpy by substituent (gas phase, 298.15 K, ±0.5 kcal/mol):

substituent: molecule | product | bond dissociation enthalpy (kcal/mol)
carboxymethyl: NCC=C=CCC(=O)O | NCC=C=[C]CC(=O)O + [H] | 89.3
4-methylphenyl: Cc1ccc(C=C=CCN)cc1 | Cc1ccc([C]=C=CCN)cc1 + [H] | 86.6
methyl: CC=C=CCN | C[C]=C=CCN + [H] | 87.4
phenoxy: NCC=C=COc1ccccc1 | NCC=C=[C]Oc1ccccc1 + [H] | 96.3
formyl: NCC=C=CC=O | NCC=C=[C]C=O + [H] | 92.0
H: C=C=CCN | [CH]=C=CCN + [H] | 90.1